Reaction enthalpies from bond strengths (calculated, isolated molecules, 298.15 K, bond dissociation enthalpies in kcal/mol, from a machine-learned potential, ±0.5 kcal/mol)

O=C(O)CC=NO + N → NC=NO + CC(=O)O
Broken: C-C in O=C(O)CC=NO 92.9, N-H in N 107.2
Formed: C-N in NC=NO 103.4, C-H in CC(=O)O 98.6
ΔH = 200.1 - 202.0 = -1.9 kcal/mol